Proton affinities of CC(=O)OC1CC([N+](=O)[O-])CCC1O, calculated (isolated molecules, 298.15 K, ±0.6 kcal/mol)

| ion formed | atom | proton affinity (kcal/mol) |
| --- | --- | --- |
| CC(=[OH+])OC1CC([N+](=O)[O-])CCC1O | O | 207.1 |
| CC(=O)[OH+]C1CC([N+](=O)[O-])CCC1O | O | 184.8 |